Bond lengths and angles, calculated (gas phase, atoms numbered as in the SMILES, hydrogens last):

CN[C@H]1C[C@H](C(C)=O)[C@H](P(C)C)N1

bond: length (Å)
C1-N2: 1.456
N2-C3: 1.443
C3-C4: 1.545
C4-C5: 1.529
C5-C6: 1.512
C6-C7: 1.505
C6=O8: 1.216
C5-C9: 1.558
C9-P10: 1.855
P10-C11: 1.835
P10-C12: 1.839
C9-N13: 1.459
N13-C3: 1.485
C1-H14: 1.088
C1-H15: 1.094
C1-H16: 1.090
N2-H17: 1.013
C3-H18: 1.089
C4-H19: 1.091
C4-H20: 1.087
C5-H21: 1.090
C7-H22: 1.091
C7-H23: 1.086
C7-H24: 1.091
C9-H25: 1.098
C11-H26: 1.089
C11-H27: 1.089
C11-H28: 1.090
C12-H29: 1.089
C12-H30: 1.090
C12-H31: 1.090
N13-H32: 1.013

angle: value (degrees)
C1-N2-C3: 113.1
N2-C3-C4: 110.0
N2-C3-N13: 114.3
C4-C3-N13: 106.5
C3-C4-C5: 105.8
C4-C5-C6: 112.1
C4-C5-C9: 100.4
C6-C5-C9: 110.1
C5-C6-C7: 117.2
C5-C6-O8: 120.8
C7-C6-O8: 121.9
C5-C9-P10: 117.9
C5-C9-N13: 105.1
P10-C9-N13: 116.6

CN[C@H]1C[C@H](C(C)=O)[C@@H](P(C)C)N1

bond: length (Å)
C1-N2: 1.455
N2-C3: 1.442
C3-C4: 1.529
C4-C5: 1.526
C5-C6: 1.517
C6-C7: 1.506
C6=O8: 1.212
C5-C9: 1.565
C9-P10: 1.859
P10-C11: 1.836
P10-C12: 1.834
C9-N13: 1.461
N13-C3: 1.458
C1-H14: 1.088
C1-H15: 1.096
C1-H16: 1.090
N2-H17: 1.013
C3-H18: 1.098
C4-H19: 1.087
C4-H20: 1.092
C5-H21: 1.092
C7-H22: 1.092
C7-H23: 1.085
C7-H24: 1.090
C9-H25: 1.099
C11-H26: 1.091
C11-H27: 1.090
C11-H28: 1.089
C12-H29: 1.090
C12-H30: 1.090
C12-H31: 1.090
N13-H32: 1.010

angle: value (degrees)
C1-N2-C3: 113.3
N2-C3-C4: 118.2
N2-C3-N13: 108.8
C4-C3-N13: 101.4
C3-C4-C5: 103.7
C4-C5-C6: 113.1
C4-C5-C9: 104.6
C6-C5-C9: 108.3
C5-C6-C7: 115.9
C5-C6-O8: 122.0
C7-C6-O8: 122.2
C5-C9-P10: 111.2
C5-C9-N13: 104.4
P10-C9-N13: 114.8

CN[C@H]1C[C@H](C(F)(F)F)CN[C@H]1CCc1[nH]ncc1[Si](C)(C)C

bond: length (Å)
C1-N2: 1.455
N2-C3: 1.458
C3-C4: 1.536
C4-C5: 1.526
C5-C6: 1.507
C6-F7: 1.341
C6-F8: 1.340
C6-F9: 1.341
C5-C10: 1.533
C10-N11: 1.453
N11-C12: 1.461
C12-C13: 1.520
C13-C14: 1.528
C14-C15: 1.496
C15:N16: 1.353
N16:N17: 1.346
N17:C18: 1.326
C18:C19: 1.422
C19-Si20: 1.858
Si20-C21: 1.871
Si20-C22: 1.870
Si20-C23: 1.869
C12-C3: 1.536
C19:C15: 1.391
C1-H24: 1.088
C1-H25: 1.095
C1-H26: 1.090
N2-H27: 1.012
C3-H28: 1.094
C4-H29: 1.093
C4-H30: 1.089
C5-H31: 1.094
C10-H32: 1.089
C10-H33: 1.093
N11-H34: 1.013
C12-H35: 1.096
C13-H36: 1.091
C13-H37: 1.090
C14-H38: 1.092
C14-H39: 1.092
N16-H40: 1.004
C18-H41: 1.078
C21-H42: 1.090
C21-H43: 1.091
C21-H44: 1.092
C22-H45: 1.092
C22-H46: 1.092
C22-H47: 1.091
C23-H48: 1.091
C23-H49: 1.091
C23-H50: 1.091

angle: value (degrees)
C1-N2-C3: 114.5
N2-C3-C4: 115.4
N2-C3-C12: 110.3
C4-C3-C12: 108.8
C3-C4-C5: 110.7
C4-C5-C6: 111.4
C4-C5-C10: 110.0
C6-C5-C10: 111.3
C5-C6-F7: 111.5
C5-C6-F8: 112.3
C5-C6-F9: 111.8
F7-C6-F8: 106.9
F7-C6-F9: 106.9
F8-C6-F9: 107.0

CN[C@H]1C[C@H](C(F)(F)F)CN[C@@H]1CCc1[nH]ncc1[Si](C)(C)C

bond: length (Å)
C1-N2: 1.456
N2-C3: 1.459
C3-C4: 1.535
C4-C5: 1.531
C5-C6: 1.514
C6-F7: 1.340
C6-F8: 1.342
C6-F9: 1.339
C5-C10: 1.524
C10-N11: 1.455
N11-C12: 1.464
C12-C13: 1.526
C13-C14: 1.537
C14-C15: 1.496
C15:N16: 1.349
N16:N17: 1.346
N17:C18: 1.328
C18:C19: 1.420
C19-Si20: 1.851
Si20-C21: 1.870
Si20-C22: 1.868
Si20-C23: 1.873
C12-C3: 1.531
C19:C15: 1.392
C1-H24: 1.088
C1-H25: 1.095
C1-H26: 1.089
N2-H27: 1.010
C3-H28: 1.090
C4-H29: 1.092
C4-H30: 1.091
C5-H31: 1.092
C10-H32: 1.089
C10-H33: 1.100
N11-H34: 1.013
C12-H35: 1.104
C13-H36: 1.094
C13-H37: 1.090
C14-H38: 1.091
C14-H39: 1.090
N16-H40: 1.009
C18-H41: 1.078
C21-H42: 1.091
C21-H43: 1.092
C21-H44: 1.091
C22-H45: 1.091
C22-H46: 1.091
C22-H47: 1.091
C23-H48: 1.092
C23-H49: 1.091
C23-H50: 1.092

angle: value (degrees)
C1-N2-C3: 116.9
N2-C3-C4: 114.2
N2-C3-C12: 111.4
C4-C3-C12: 109.7
C3-C4-C5: 113.6
C4-C5-C6: 112.9
C4-C5-C10: 110.2
C6-C5-C10: 112.8
C5-C6-F7: 114.5
C5-C6-F8: 110.5
C5-C6-F9: 111.1
F7-C6-F8: 106.6
F7-C6-F9: 106.8
F8-C6-F9: 106.9

CN[C@H]1C[C@@H](C(F)(F)F)CN[C@H]1CCc1[nH]ncc1[Si](C)(C)C

bond: length (Å)
C1-N2: 1.457
N2-C3: 1.454
C3-C4: 1.524
C4-C5: 1.527
C5-C6: 1.507
C6-F7: 1.340
C6-F8: 1.340
C6-F9: 1.341
C5-C10: 1.532
C10-N11: 1.458
N11-C12: 1.466
C12-C13: 1.527
C13-C14: 1.530
C14-C15: 1.492
C15:N16: 1.352
N16:N17: 1.347
N17:C18: 1.326
C18:C19: 1.421
C19-Si20: 1.856
Si20-C21: 1.871
Si20-C22: 1.870
Si20-C23: 1.868
C12-C3: 1.536
C19:C15: 1.390
C1-H24: 1.098
C1-H25: 1.088
C1-H26: 1.088
N2-H27: 1.013
C3-H28: 1.106
C4-H29: 1.092
C4-H30: 1.089
C5-H31: 1.094
C10-H32: 1.089
C10-H33: 1.091
N11-H34: 1.012
C12-H35: 1.096
C13-H36: 1.091
C13-H37: 1.090
C14-H38: 1.089
C14-H39: 1.094
N16-H40: 1.004
C18-H41: 1.078
C21-H42: 1.091
C21-H43: 1.092
C21-H44: 1.091
C22-H45: 1.091
C22-H46: 1.091
C22-H47: 1.092
C23-H48: 1.091
C23-H49: 1.091
C23-H50: 1.091

angle: value (degrees)
C1-N2-C3: 113.7
N2-C3-C4: 111.2
N2-C3-C12: 110.7
C4-C3-C12: 110.5
C3-C4-C5: 109.4
C4-C5-C6: 111.3
C4-C5-C10: 110.7
C6-C5-C10: 110.9
C5-C6-F7: 112.2
C5-C6-F8: 111.9
C5-C6-F9: 111.5
F7-C6-F8: 107.0
F7-C6-F9: 107.0
F8-C6-F9: 106.9

CN[C@H]1C[C@@H](C(F)(F)F)CN[C@@H]1CCc1[nH]ncc1[Si](C)(C)C

bond: length (Å)
C1-N2: 1.458
N2-C3: 1.463
C3-C4: 1.533
C4-C5: 1.522
C5-C6: 1.507
C6-F7: 1.341
C6-F8: 1.340
C6-F9: 1.341
C5-C10: 1.529
C10-N11: 1.451
N11-C12: 1.466
C12-C13: 1.527
C13-C14: 1.531
C14-C15: 1.494
C15:N16: 1.350
N16:N17: 1.346
N17:C18: 1.328
C18:C19: 1.421
C19-Si20: 1.856
Si20-C21: 1.869
Si20-C22: 1.869
Si20-C23: 1.871
C12-C3: 1.536
C19:C15: 1.391
C1-H24: 1.089
C1-H25: 1.088
C1-H26: 1.095
N2-H27: 1.014
C3-H28: 1.097
C4-H29: 1.095
C4-H30: 1.090
C5-H31: 1.094
C10-H32: 1.093
C10-H33: 1.089
N11-H34: 1.014
C12-H35: 1.098
C13-H36: 1.095
C13-H37: 1.091
C14-H38: 1.092
C14-H39: 1.088
N16-H40: 1.004
C18-H41: 1.078
C21-H42: 1.092
C21-H43: 1.092
C21-H44: 1.092
C22-H45: 1.091
C22-H46: 1.091
C22-H47: 1.091
C23-H48: 1.091
C23-H49: 1.092
C23-H50: 1.090

angle: value (degrees)
C1-N2-C3: 113.8
N2-C3-C4: 111.9
N2-C3-C12: 111.0
C4-C3-C12: 110.6
C3-C4-C5: 112.0
C4-C5-C6: 111.4
C4-C5-C10: 109.2
C6-C5-C10: 111.7
C5-C6-F7: 111.5
C5-C6-F8: 112.2
C5-C6-F9: 111.9
F7-C6-F8: 107.0
F7-C6-F9: 106.9
F8-C6-F9: 107.0